**Heats of reaction (calculated, gas phase, 298.15 K, ±0.03 eV)**

reaction: type, ΔH (eV)
- COC(N)(C#N)C(N)Cl + hydrogen chloride (Cl) -> COC(N)(C#N)CN + chlorine (ClCl): reverse of the chlorination of a saturated carbon, 1.387
- N#CC(N)(CN)OCCl + hydrogen chloride (Cl) -> COC(N)(C#N)CN + chlorine (ClCl): reverse of the chlorination of a saturated carbon, 1.352